## Calculated reaction thermochemistry (gas phase, 298.15 K, machine-learned potential, ±2 kJ/mol)

| reaction | type | heat of reaction (kJ/mol) | ΔG (kJ/mol) |
| --- | --- | --- | --- |
| C#CCC(=O)ON=C + methane (C) → acetylene (C#C) + C=NOC(=O)CC | exchange of groups with methane | 13.5 | 13.9 |
| C#CCC(=O)ON=C + chlorine (ClCl) → C#CC(Cl)C(=O)ON=C + hydrogen chloride (Cl) | chlorination of a saturated carbon | -92.1 | -91.6 |
| C#CCC(=O)ON=C + hydrogen ([H][H]) → C=CCC(=O)ON=C | hydrogenation of the C#C bond to C=C | -177.6 | -140.9 |
| C#CCC(=O)ON=C + hydrogen ([H][H]) → C#CCC(=O)ONC | hydrogenation of the C=N bond | -91.5 | -56.4 |
| C#CCC(=O)ON=C + methane (C) → ethylacetylene (C#CCC) + C=NOC=O | exchange of groups with methane | 18.8 | 11.1 |
| COC=COC + chlorine (ClCl) → COC=COCCl + hydrogen chloride (Cl) | chlorination of a saturated carbon | -130.3 | -132.1 |
| COC=COC + 1,3-butadiene (C=CC=C) → COC1CC=CCC1OC | Diels-Alder reaction with 1,3-butadiene | -169.7 | -110.0 |
| COC=COC + bromine (BrBr) → COC(Br)C(Br)OC | addition of bromine to the C=C bond | -135.2 | -92.8 |
| COC=COC + hydrogen ([H][H]) → COCCOC | hydrogenation of the C=C bond | -112.6 | -81.2 |
| COC=COC + hydrogen bromide (Br) → COCC(Br)OC | addition of hydrogen bromide to the C=C bond | -78.9 | -39.3 |
| COC=COC + water (O) → COCC(O)OC | addition of water to the C=C bond | -71.8 | -28.5 |
| COC=COC + hydrogen chloride (Cl) → COCC(Cl)OC | addition of hydrogen chloride to the C=C bond | -71.3 | -31.5 |